# Geometry and vibrations of Fc1csc(C2CC2)n1, C6H6FNS, computed (isolated molecules, Å, at the energy minimum)

Vibrational wavenumbers, cm⁻¹: 49, 150, 152, 271, 339, 360, 430, 563, 591, 597, 683, 720, 747, 808, 831, 881, 905, 912, 1003, 1062, 1093, 1108, 1122, 1141, 1174, 1213, 1227, 1382, 1423, 1465, 1507, 1529, 1588, 3152, 3155, 3187, 3245, 3258, 3283
Zero-point energy: 2.994 eV
Entropy at 298.15 K (vibrations below 60 cm^-1 counted as 60): 370.4 J/(mol K)
Rotational constants (GHz): 2.493, 1.053, 0.786

15
Fc1csc(C2CC2)n1 C6H6FNS
H 1.3711 1.7729 -2.1010
H -2.5103 -0.5355 2.9980
N -0.9682 -0.7318 0.0250
H 1.3483 -1.2120 -1.2600
H 1.6132 1.4004 0.3586
C 1.7393 -0.2103 -1.1709
H 2.8115 -0.1096 -1.2313
H -0.0659 0.6363 -2.1138
C -0.1356 0.1414 0.5287
C -1.8547 -0.4225 2.1549
F -2.8478 -1.9090 0.6025
C 0.8876 0.9029 -1.6851
S -0.4925 0.6190 2.1469
C 1.0184 0.6897 -0.1958
C -1.9142 -1.0318 0.9432